Relaxed molecules, calculated positions (Å). Atoms in the order of the SMILES, hydrogens last

atom	x (Å)	y (Å)	z (Å)
C1	1.876	-2.158	-0.230
O2	1.717	-0.765	-0.045
C3	0.699	-0.252	-0.807
C4	-0.144	0.659	-0.299
O5	-1.099	1.303	-1.035
C6	-1.199	0.937	-2.395
C7	-0.120	1.130	1.102
C8	-0.106	0.140	2.227
C9	-1.352	0.927	1.944
H10	2.732	-2.462	0.365
H11	2.065	-2.394	-1.281
H12	0.987	-2.700	0.101
H13	0.668	-0.590	-1.834
H14	-1.997	1.538	-2.816
H15	-0.265	1.140	-2.926
H16	-1.446	-0.122	-2.497
H17	0.418	2.056	1.263
H18	0.473	0.389	3.103
H19	-0.100	-0.905	1.958
H20	-2.178	0.411	1.479
H21	-1.630	1.716	2.625

Bonds of each atom but hydrogen, with their lengths:
C1: O2 1.414, H10 1.086, H11 1.094, H12 1.093
O2: C1 1.414, C3 1.371
C3: O2 1.371, C4 1.341, H13 1.082
C4: C3 1.341, O5 1.367, C7 1.478
O5: C4 1.367, C6 1.412
C6: O5 1.412, H14 1.084, H15 1.093, H16 1.092
C7: C4 1.478, C8 1.499, C9 1.506, H17 1.083
C8: C7 1.499, C9 1.501, H18 1.079, H19 1.079
C9: C7 1.506, C8 1.501, H20 1.079, H21 1.079

Double bond: C3=C4

SMILES: CO/C=C(/OC)C1CC1


atom	x (Å)	y (Å)	z (Å)
O1	0.546	0.509	2.710
C2	-0.631	0.798	2.672
O3	-1.262	1.337	3.731
C4	-1.542	0.615	1.532
C5	-1.125	0.327	0.293
C6	0.313	0.164	-0.156
O7	0.887	-1.010	0.392
C8	0.381	0.083	-1.657
C9	0.191	-1.241	-2.341
C10	1.545	-0.577	-2.328
H11	-0.601	1.413	4.432
H12	-2.594	0.733	1.747
H13	-1.882	0.196	-0.472
H14	0.881	1.037	0.181
H15	1.017	-0.813	1.326
H16	-0.037	0.949	-2.154
H17	0.072	-2.103	-1.706
H18	-0.358	-1.258	-3.269
H19	1.907	-0.145	-3.247
H20	2.292	-1.016	-1.686

Bonds of each atom but hydrogen, with their lengths:
O1: C2 1.213
C2: O1 1.213, O3 1.345, C4 1.471
O3: C2 1.345, H11 0.966
C4: C2 1.471, C5 1.339, H12 1.080
C5: C4 1.339, C6 1.515, H13 1.084
C6: C5 1.515, O7 1.417, C8 1.505, H14 1.095
O7: C6 1.417, H15 0.963
C8: C6 1.505, C9 1.502, C10 1.497, H16 1.082
C9: C8 1.502, C10 1.508, H17 1.077, H18 1.078
C10: C8 1.497, C9 1.508, H19 1.078, H20 1.078

Double bonds: O1=C2, C4=C5

SMILES: O=C(O)/C=C\[C@@H](O)C1CC1